Computed enthalpies of isomers (gas phase, 298.15 K)

**C12H18 (±0.9 kJ/mol)**

isomer: ΔH relative to the lowest isomer listed (kJ/mol)
- C=CC/C=C\[C@@H]1C[C@@H]1C1CCC1: 7
- C=CC/C=C/[C@@H]1C[C@H]1C1CCC1: 0
- C=CC/C=C\[C@@H]1C[C@H]1C1CCC1: 2
- C=CC/C=C/[C@@H]1C[C@@H]1C1CCC1: 1

**C10H6N2O (±2 kJ/mol)**

- N#Cc1ccc([C@@H]2O[C@@H]2C#N)cc1: 115
- N#CC(=O)Cc1ccc(C#N)cc1: 29
- N#CCC(=O)c1ccc(C#N)cc1: 0

**C5H8O5 (±1.9 kJ/mol)**

- COCOC(=O)OCC=O: 88
- COC(=O)COC(=O)OC: 0
- CC(=O)COC(=O)OCO: 3

**C10H11NO5S (±3 kJ/mol)**

- C[S@@](=O)CC(=O)OCc1ccc([N+](=O)[O-])cc1: 389
- CS(=O)(=O)CNC(=O)c1cccc(C(=O)O)c1: 0
- CS(=O)(=O)COC(=O)c1cccc(C(N)=O)c1: 38
- CS(=O)(=O)c1cccc(C(=O)NCC(=O)O)c1: 16

**C5H3Br2N (±1.5 kJ/mol)**

- Brc1ccncc1Br: 15
- Brc1cccnc1Br: 12
- Brc1cncc(Br)c1: 12
- Brc1cccc(Br)n1: 0

**C8H12OSi (±1.9 kJ/mol)**

- COCc1cccc([SiH3])c1: 48
- OCCc1ccc([SiH3])cc1: 0
- COCc1ccc([SiH3])cc1: 48
- OCCc1cccc([SiH3])c1: 0

**C6H9NO (±0.8 kJ/mol)**

- C#CCC/N=C/OC: 0
- C#CCC/N=C\OC: 18

**C16H23F3N2O2 (±1.4 kJ/mol)**

- OC[C@@H]1CC[C@H](OC(F)(F)F)CC[C@H](CNc2ccccc2)N1: 1
- OC[C@@H]1CC[C@@H](OC(F)(F)F)CC[C@H](CNc2ccccc2)N1: 0
- OC[C@@H]1CC[C@H](OC(F)(F)F)CC[C@@H](CNc2ccccc2)N1: 10
- OC[C@@H]1CC[C@@H](OC(F)(F)F)CC[C@@H](CNc2ccccc2)N1: 7